# Reaction enthalpies from bond strengths (computed, gas phase, 298.15 K, bond dissociation enthalpies in kJ/mol, ±2 kJ/mol)

C#CCC(C)C1CC1 + S (hydrogen sulfide) -> SC1CC1 (mercaptocyclopropane) + C#CCCC: ΔH 27 kJ/mol
  broken: C-C in C#CCC(C)C1CC1 413, S-H in S (hydrogen sulfide) 380
  formed: C-S in SC1CC1 (mercaptocyclopropane) 349, C-H in C#CCCC 417

C#CCC(C)NC(C)=O + CCl (chloromethane) -> C#CCC(C)NC + CC(=O)Cl (acetyl chloride): ΔH 62 kJ/mol
  broken: N-C in C#CCC(C)NC(C)=O 407, C-Cl in CCl (chloromethane) 350
  formed: N-C in C#CCC(C)NC 343, C-Cl in CC(=O)Cl (acetyl chloride) 352

C#CCC(C)[N+](=O)[O-] + O (water) -> C#CO (hydroxyacetylene) + CC(C)[N+](=O)[O-]: ΔH 78 kJ/mol
  broken: C-C in C#CCC(C)[N+](=O)[O-] 525, O-H in O (water) 496
  formed: C-O in C#CO (hydroxyacetylene) 512, C-H in CC(C)[N+](=O)[O-] 431

C=CC(C)CBr + Br (hydrogen bromide) -> CBr (bromomethane) + C=CCCBr: ΔH 28 kJ/mol
  broken: C-C in C=CC(C)CBr 309, Br-H in Br (hydrogen bromide) 365
  formed: C-Br in CBr (bromomethane) 294, C-H in C=CCCBr 352